## Torsional energies of CSC1=C[C@@H](F)C1, computed (isolated molecules, the rest relaxed at each angle, atoms numbered as in the SMILES, hydrogens last, ±0.4 kJ/mol)

| C1-S2-C3-C4 angle (degrees) | torsional energy (kJ/mol) |
| --- | --- |
| 0 | 0 |
| 15 | 2 |
| 30 | 8 |
| 45 | 14 |
| 60 | 20 |
| 75 | 23 |
| 90 | 23 |
| 105 | 21 |
| 120 | 17 |
| 135 | 14 |
| 150 | 11 |
| 165 | 9 |
| 180 | 8 |
| 195 | 7 |
| 210 | 7 |
| 225 | 10 |
| 240 | 14 |
| 255 | 19 |
| 270 | 23 |
| 285 | 24 |
| 300 | 22 |
| 315 | 15 |
| 330 | 8 |
| 345 | 2 |